Computed positions (Å) and forces (meV/Å, ±9), one bond to hydrogen stretched or pressed. Atoms in the order of the SMILES, hydrogens last

molecule,bond,relaxed length (Å),length (Å),"force on H, away from its neighbour (meV/Å)",energy above the relaxed shape (meV)
CC#C/C=C/C=C/C=C/c1cccs1,C5–H19,1.083,1.409,-4685,1028
O=C(O)C[C@@H](Br)c1ccccc1,C4–H15,1.086,1.413,-4581,1004
O=C(O)/C=C\C=C\c1ccccc1,O3–H14,0.965,0.849,8799,444

**CC#C/C=C/C=C/C=C/c1cccs1**

atom x y z Fx Fy Fz
C1 -2.312 2.877 -6.222 -23 15 -28
C2 -1.523 2.498 -5.057 56 -26 82
C3 -0.876 2.177 -4.085 2 40 -69
C4 -0.094 1.817 -2.956 -452 -156 -66
C5 -0.532 1.002 -1.972 -3620 -1446 -267
C6 0.267 0.641 -0.831 -363 -200 58
C7 -0.172 -0.173 0.155 19 -7 25
C8 0.614 -0.543 1.301 4 2 -1
C9 0.158 -1.359 2.274 -1 -8 4
C10 0.887 -1.774 3.451 -8 -13 16
C11 0.424 -2.603 4.445 12 -11 14
C12 1.374 -2.828 5.475 17 40 -42
C13 2.547 -2.165 5.250 -40 -17 -3
S14 2.502 -1.269 3.790 -1 1 0
H15 -1.823 2.560 -7.141 0 -3 7
H16 -2.442 3.958 -6.264 0 -3 2
H17 -3.298 2.418 -6.184 5 1 -4
H18 0.907 2.227 -2.896 27 -27 59
H19 -1.835 0.472 -2.053 4332 1763 269
H20 1.271 1.049 -0.773 -16 32 -56
H21 -1.178 -0.578 0.091 14 19 -22
H22 1.618 -0.136 1.366 16 3 9
H23 -0.847 -1.758 2.193 1 7 -2
H24 -0.566 -3.033 4.427 8 7 -1
H25 1.198 -3.447 6.340 -1 -12 13
H26 3.433 -2.154 5.862 13 2 4

**O=C(O)C[C@@H](Br)c1ccccc1**

atom x y z Fx Fy Fz
O1 -0.617 -0.632 2.581 -46 -63 -68
C2 -1.107 0.387 2.172 99 423 -64
O3 -1.032 1.554 2.836 -2 -27 36
C4 -1.898 0.522 0.896 459 3318 -1475
C5 -1.492 -0.552 -0.099 32 312 -150
Br6 -2.777 -0.519 -1.584 1 -14 18
C7 -0.093 -0.396 -0.615 17 -2 -2
C8 0.840 -1.402 -0.381 33 -4 -12
C9 2.153 -1.261 -0.823 -23 12 -1
C10 2.539 -0.112 -1.500 14 -18 20
C11 1.611 0.899 -1.735 -24 -10 3
C12 0.302 0.756 -1.296 5 25 -37
H13 -0.544 1.375 3.650 -9 -13 16
H14 -2.953 0.416 1.156 12 262 -115
H15 -1.729 1.817 0.357 -564 -4185 1775
H16 -1.616 -1.535 0.345 -23 20 58
H17 0.542 -2.290 0.160 -9 -6 3
H18 2.868 -2.048 -0.637 7 -5 4
H19 3.557 -0.002 -1.844 7 0 -5
H20 1.906 1.793 -2.264 -6 -3 -1
H21 -0.423 1.534 -1.502 17 -23 0

**O=C(O)/C=C\C=C\c1ccccc1**

atom x y z Fx Fy Fz
O1 2.286 0.326 2.757 -3 -10 105
C2 1.561 0.020 3.673 -226 -62 -92
O3 2.002 -0.006 4.952 -8253 -2295 152
C4 0.144 -0.364 3.607 -18 11 -81
C5 -0.580 -0.434 2.470 35 4 28
C6 -0.133 -0.158 1.126 -52 -17 4
C7 -0.983 -0.277 0.085 44 6 9
C8 -0.671 -0.037 -1.321 -21 3 -9
C9 -1.683 -0.203 -2.272 -34 -15 34
C10 -1.441 0.014 -3.622 24 11 -14
C11 -0.175 0.402 -4.045 12 0 -13
C12 0.843 0.571 -3.109 -34 -11 20
C13 0.599 0.355 -1.761 46 9 -5
H14 2.819 0.224 4.920 8479 2358 -131
H15 -0.320 -0.601 4.552 4 0 16
H16 -1.618 -0.732 2.570 -10 -3 0
H17 0.894 0.140 0.991 28 9 -9
H18 -2.004 -0.581 0.292 -22 -6 1
H19 -2.670 -0.505 -1.943 15 4 -5
H20 -2.236 -0.120 -4.341 -7 -1 -4
H21 0.019 0.572 -5.094 -1 -2 8
H22 1.829 0.872 -3.432 13 6 -6
H23 1.401 0.489 -1.048 -15 -2 -11